Weakest bonds, computed (isolated molecules, 298.15 K, ±2 kJ/mol)

molecule: weakest bond; bond dissociation enthalpy (kJ/mol)
- COC(=O)CC(=O)OOC(C)=O: O-O; 148